Enthalpies of isomers (calculated, gas phase, 298.15 K)

**C11H10O (±0.01 eV)**

isomer: ΔH relative to the lowest isomer listed (eV)
C#CCc1cccc(/C=C\O)c1: 0.000
C#CCc1cccc(/C=C/O)c1: 0.071

**C8H11NO2 (±0.009 eV)**

CN(C)[C@@H]1O[C@H]1c1ccco1: 0.000
CN(C)[C@@H]1O[C@@H]1c1ccco1: 0.014

**C15H15NO (±0.012 eV)**

Nc1ccc(/C=C/c2cccc(CO)c2)cc1: 0.000
Nc1ccc(/C=C\c2cccc(CO)c2)cc1: 0.089

**C12H14O4S (±0.012 eV)**

CS(=O)(=O)[C@@H]1COC(=O)[C@H]1Cc1ccccc1: 0.000
CS(=O)(=O)[C@@H]1COC(=O)[C@@H]1Cc1ccccc1: 0.140

**C4H6N2O3 (±0.008 eV)**

C=CC/C(=N\O)[N+](=O)[O-]: 0.000
C=CC/C(=N/O)[N+](=O)[O-]: 0.039

**C7H12ClNS (±0.02 eV)**

Cl[C@@]12CCCC[C@@H]1SCN2: 0.000
C[C@@H]1[C@@H]2CCS[C@@H]2N[C@H]1Cl: 0.105
C=C[C@@H](CCl)N/C=C\SC: 1.620

**C11H12O2 (±0.01 eV)**

CO/C=C/C=C/C=C/c1ccco1: 0.000
CO/C=C/C=C\C=C\c1ccco1: 0.043
CO/C=C/C=C/C=C\c1ccco1: 0.070
CO/C=C/C=C\C=C/c1ccco1: 0.139

**C6H7F3O3 (±0.02 eV)**

O=CC[C@@H](CC(=O)O)C(F)(F)F: 0.000
O=C(O)[C@@H]1CO[C@@H](C(F)(F)F)C1: 0.142
COC(=O)[C@@H](C=O)CC(F)(F)F: 0.498
C=CCOC(=O)OCC(F)(F)F: 0.971
C#CCOCOCOC(F)(F)F: 3.151